Conformers of CN[C@]1(C(F)F)CCN[C@@](NN)([C@H](N)SC)O1, calculated (isolated molecules, atoms numbered as in the SMILES, hydrogens last, machine-learned potential, ±0.1 kcal/mol)

| conformer | shape | ΔE (kcal/mol) |
| --- | --- | --- |
| 1 | C1-N2-C3-C4 -178°; N2-C3-C4-F5 47°; N9-C10-N11-N12 63°; C10-N11-N12-H29 -69°; N9-C10-C13-N14 -177° | 0.00 |
| 2 | C1-N2-C3-C4 45°; N2-C3-C4-F5 54°; N9-C10-N11-N12 176°; C10-N11-N12-H29 -92°; N9-C10-C13-N14 54°; N2 on C3 axial; C4 on C3 equatorial; N11 on C10 axial; C13 on C10 equatorial; hydrogen bond N9-H···N14 2.26 Å | 1.33 |
| 3 | C1-N2-C3-C4 77°; N2-C3-C4-F5 64°; N9-C10-N11-N12 72°; C10-N11-N12-H29 -147°; N9-C10-C13-N14 -171°; N2 on C3 axial; C4 on C3 equatorial; N11 on C10 axial; C13 on C10 equatorial | 2.63 |
| 4 | C1-N2-C3-C4 81°; N2-C3-C4-F5 177°; N9-C10-N11-N12 -162°; C10-N11-N12-H29 23°; N9-C10-C13-N14 63° | 4.24 |
| 5 | C1-N2-C3-C4 161°; N2-C3-C4-F5 58°; N9-C10-N11-N12 -174°; C10-N11-N12-H29 128°; N9-C10-C13-N14 -173°; N2 on C3 axial; C4 on C3 equatorial; N11 on C10 axial; C13 on C10 equatorial; hydrogen bond N12-H···O17 2.23 Å | 4.47 |